Computed enthalpies of isomers (gas phase, 298.15 K, ±0.2 kcal/mol)

**C10H11ClN2O**

isomer: enthalpy above the lowest of these (kcal/mol)
C/N=C(/CC(N)=O)c1ccc(Cl)cc1: 0.0
C/N=C(\CC(N)=O)c1ccc(Cl)cc1: 0.3

**C4H8FN**

CCC/N=C\F: 0.0
CCC/N=C/F: 0.1